Conformers, computed (isolated molecules, atoms numbered as in the SMILES, hydrogens last, from a machine-learned potential, ±0.1 kcal/mol)

C=C/C=C(\F)C(=O)C(=C)C

conformer: shape | ΔE (kcal/mol)
1: C1-C2-C3-C4 -180°; C3-C4-C6-O7 15°; C4-C6-C8-C9 23° | 0.00
2: C1-C2-C3-C4 -178°; C3-C4-C6-O7 -155°; C4-C6-C8-C9 38° | 0.54
3: C1-C2-C3-C4 -180°; C3-C4-C6-O7 13°; C4-C6-C8-C9 -152° | 1.60
4: C1-C2-C3-C4 1°; C3-C4-C6-O7 17°; C4-C6-C8-C9 24° | 2.67
5: C1-C2-C3-C4 -180°; C3-C4-C6-O7 -170°; C4-C6-C8-C9 -108° | 2.91

19
C=C/C=C(\F)C(=O)C(=C)C conformer 1, 0.00 kcal/mol
C 3.642 1.866 0.885
C 2.619 1.503 0.099
C 1.458 0.808 0.610
C 0.418 0.424 -0.140
F 0.407 0.693 -1.460
C -0.771 -0.280 0.419
O -0.929 -0.270 1.628
C -1.744 -0.997 -0.450
C -1.421 -1.444 -1.670
C -3.065 -1.286 0.196
H 4.499 2.387 0.486
H 3.636 1.648 1.944
H 2.640 1.730 -0.958
H 1.396 0.572 1.663
H -0.461 -1.256 -2.122
H -2.130 -2.033 -2.235
H -3.562 -0.362 0.488
H -3.709 -1.835 -0.487
H -2.924 -1.868 1.105

19
C=C/C=C(\F)C(=O)C(=C)C conformer 2, 0.54 kcal/mol
C 0.272 -0.670 -3.607
C 0.921 -0.017 -2.635
C 0.431 0.037 -1.273
C 1.043 0.707 -0.286
F 2.168 1.383 -0.545
C 0.548 0.919 1.099
O 0.940 1.881 1.729
C -0.433 -0.032 1.702
C -0.358 -1.346 1.464
C -1.383 0.574 2.688
H -0.655 -1.190 -3.410
H 0.654 -0.694 -4.617
H 1.847 0.500 -2.848
H -0.491 -0.472 -1.033
H 0.372 -1.762 0.786
H -1.016 -2.036 1.975
H -0.829 1.100 3.464
H -2.005 -0.192 3.144
H -2.025 1.309 2.202

19
C=C/C=C(\F)C(=O)C(=C)C conformer 3, 1.60 kcal/mol
C -1.409 -3.858 -0.208
C -0.532 -2.865 -0.013
C -0.930 -1.474 0.008
C -0.089 -0.449 0.192
F 1.225 -0.676 0.384
C -0.518 0.976 0.224
O -1.705 1.222 0.321
C 0.506 2.065 0.129
C 0.192 3.226 0.712
C 1.790 1.855 -0.625
H -2.460 -3.654 -0.361
H -1.094 -4.891 -0.217
H 0.515 -3.087 0.139
H -1.970 -1.212 -0.128
H -0.744 3.339 1.239
H 0.865 4.070 0.670
H 1.623 1.293 -1.543
H 2.517 1.302 -0.035
H 2.217 2.820 -0.888

19
C=C/C=C(\F)C(=O)C(=C)C conformer 4, 2.67 kcal/mol
C 0.970 3.567 0.171
C -0.059 3.053 0.861
C -0.567 1.691 0.805
C -0.116 0.665 0.072
F 0.928 0.815 -0.762
C -0.744 -0.688 0.115
O -1.864 -0.795 0.584
C -0.028 -1.898 -0.377
C 1.307 -1.958 -0.444
C -0.911 -3.076 -0.658
H 1.243 4.602 0.312
H 1.546 2.986 -0.530
H -0.588 3.703 1.546
H -1.418 1.441 1.422
H 1.794 -2.883 -0.721
H 1.937 -1.115 -0.213
H -1.657 -2.827 -1.412
H -0.319 -3.918 -1.008
H -1.455 -3.366 0.239

C=C/C=C(\F)C(=O)C(N)=O

1: C1-C2-C3-C4 -180°; C3-C4-C6-O7 180°; C4-C6-C8-N9 -180°; C6-C8-N9-H15 0° | 0.00
2: C1-C2-C3-C4 0°; C3-C4-C6-O7 180°; C4-C6-C8-N9 180°; C6-C8-N9-H15 -180° | 2.74
3: C1-C2-C3-C4 179°; C3-C4-C6-O7 -16°; C4-C6-C8-N9 159°; C6-C8-N9-H15 170° | 3.60
4: C1-C2-C3-C4 0°; C3-C4-C6-O7 17°; C4-C6-C8-N9 -158°; C6-C8-N9-H15 -170° | 6.10

16
C=C/C=C(\F)C(=O)C(N)=O conformer 1, 0.00 kcal/mol
C -2.783 -1.247 1.506
C -2.037 -0.147 1.335
C -0.843 -0.156 0.519
C -0.073 0.927 0.326
F -0.403 2.090 0.904
C 1.155 1.035 -0.473
O 1.750 2.091 -0.563
C 1.718 -0.195 -1.218
N 2.841 0.122 -1.883
O 1.210 -1.300 -1.199
H -2.513 -2.182 1.035
H -3.671 -1.231 2.119
H -2.316 0.783 1.811
H -0.532 -1.066 0.030
H 3.187 1.064 -1.840
H 3.312 -0.589 -2.410

16
C=C/C=C(\F)C(=O)C(N)=O conformer 2, 2.74 kcal/mol
C -2.335 -0.573 -2.285
C -1.314 -1.228 -1.712
C -0.406 -0.730 -0.691
C -0.406 0.485 -0.118
F -1.311 1.409 -0.463
C 0.516 0.987 0.911
O 0.406 2.117 1.344
C 1.648 0.094 1.470
N 2.363 0.756 2.394
O 1.861 -1.051 1.118
H -2.933 -1.069 -3.035
H -2.590 0.442 -2.029
H -1.121 -2.246 -2.024
H 0.370 -1.390 -0.334
H 3.136 0.293 2.834
H 2.118 1.703 2.620

16
C=C/C=C(\F)C(=O)C(N)=O conformer 3, 3.60 kcal/mol
C 1.069 0.868 -3.395
C 0.243 0.301 -2.505
C 0.518 0.309 -1.086
C -0.283 -0.236 -0.160
F -1.407 -0.869 -0.507
C 0.031 -0.195 1.284
O 1.146 0.074 1.684
C -1.099 -0.427 2.298
N -0.627 -0.818 3.501
O -2.262 -0.233 2.019
H 0.848 0.857 -4.451
H 1.981 1.355 -3.078
H -0.667 -0.182 -2.834
H 1.418 0.783 -0.719
H -1.268 -0.845 4.273
H 0.359 -0.741 3.676

16
C=C/C=C(\F)C(=O)C(N)=O conformer 4, 6.10 kcal/mol
C 2.056 2.535 -0.228
C 0.738 2.538 -0.480
C -0.165 1.401 -0.415
C 0.123 0.133 -0.090
F 1.364 -0.260 0.205
C -0.913 -0.923 -0.059
O -1.990 -0.780 -0.601
C -0.639 -2.205 0.743
N -1.405 -3.236 0.326
O 0.152 -2.233 1.661
H 2.617 3.455 -0.307
H 2.590 1.643 0.056
H 0.271 3.474 -0.759
H -1.207 1.567 -0.648
H -1.418 -4.068 0.887
H -2.172 -3.040 -0.292

C=C/C=C(\F)C(=O)CC(=O)O

1: C1-C2-C3-C4 -180°; C3-C4-C6-O7 -4°; C4-C6-C8-C9 -68°; C6-C8-C9-O10 -8°; C8-C9-O11-H18 178° | 0.00
2: C1-C2-C3-C4 -180°; C3-C4-C6-O7 1°; C4-C6-C8-C9 180°; C6-C8-C9-O10 -180°; C8-C9-O11-H18 0°; hydrogen bond O11-H···O7 1.73 Å | 0.21
3: C1-C2-C3-C4 180°; C3-C4-C6-O7 0°; C4-C6-C8-C9 -179°; C6-C8-C9-O10 -97°; C8-C9-O11-H18 -177° | 0.29
4: C1-C2-C3-C4 -180°; C3-C4-C6-O7 -178°; C4-C6-C8-C9 169°; C6-C8-C9-O10 -169°; C8-C9-O11-H18 -5°; hydrogen bond O11-H···O7 1.73 Å | 1.47
5: C1-C2-C3-C4 -180°; C3-C4-C6-O7 -180°; C4-C6-C8-C9 178°; C6-C8-C9-O10 -94°; C8-C9-O11-H18 -176° | 1.98

18
C=C/C=C(\F)C(=O)CC(=O)O conformer 1, 0.00 kcal/mol
C 1.189 -3.164 -2.004
C 0.382 -2.333 -1.333
C 0.888 -1.247 -0.523
C 0.121 -0.395 0.164
F -1.223 -0.503 0.150
C 0.632 0.721 0.992
O 1.820 0.894 1.149
C -0.402 1.616 1.640
C -1.138 2.426 0.605
O -0.852 2.484 -0.560
O -2.159 3.110 1.153
H 0.791 -3.969 -2.603
H 2.264 -3.052 -1.964
H -0.691 -2.457 -1.383
H 1.954 -1.081 -0.450
H 0.109 2.294 2.320
H -1.127 1.035 2.208
H -2.559 3.621 0.438

18
C=C/C=C(\F)C(=O)CC(=O)O conformer 2, 0.21 kcal/mol
C -1.860 2.884 -2.082
C -1.801 1.673 -1.511
C -0.629 1.220 -0.799
C -0.511 0.020 -0.216
F -1.514 -0.875 -0.258
C 0.692 -0.439 0.507
O 1.657 0.301 0.614
C 0.639 -1.833 1.075
C 1.851 -2.373 1.829
O 1.824 -3.482 2.283
O 2.911 -1.578 1.958
H -2.741 3.212 -2.611
H -1.023 3.567 -2.029
H -2.644 0.998 -1.571
H 0.230 1.871 -0.714
H -0.221 -1.907 1.742
H 0.419 -2.532 0.267
H 2.720 -0.727 1.516

18
C=C/C=C(\F)C(=O)CC(=O)O conformer 3, 0.29 kcal/mol
C 3.311 1.700 1.718
C 2.678 1.035 0.743
C 1.280 0.675 0.836
C 0.602 0.020 -0.112
F 1.202 -0.363 -1.257
C -0.831 -0.343 -0.022
O -1.489 -0.058 0.953
C -1.400 -1.090 -1.213
C -2.858 -1.384 -0.998
O -3.299 -2.424 -0.592
O -3.624 -0.326 -1.318
H 2.795 1.993 2.622
H 4.355 1.962 1.630
H 3.208 0.748 -0.155
H 0.714 0.940 1.718
H -1.252 -0.489 -2.109
H -0.858 -2.025 -1.338
H -4.534 -0.571 -1.106

18
C=C/C=C(\F)C(=O)CC(=O)O conformer 4, 1.47 kcal/mol
C -2.216 1.680 -2.430
C -1.624 1.850 -1.241
C -0.795 0.827 -0.643
C -0.188 0.953 0.548
F -0.333 2.073 1.258
C 0.653 -0.060 1.214
O 1.108 0.176 2.320
C 0.893 -1.367 0.492
C 1.952 -2.321 1.044
O 2.300 -3.262 0.386
O 2.432 -2.083 2.260
H -2.095 0.763 -2.990
H -2.831 2.453 -2.864
H -1.752 2.772 -0.690
H -0.658 -0.098 -1.184
H -0.046 -1.925 0.480
H 1.151 -1.187 -0.549
H 2.050 -1.245 2.588